# Isomers (calculated, isolated molecules, 298.15 K, from a machine-learned potential, ±0.9 kJ/mol)

## C7H14OS2

isomer	enthalpy above the lowest of these (kJ/mol)
CS[C@H]1CCC[C@@H](SC)O1	1
CS[C@H]1CCC[C@H](SC)O1	0

## C9H17NO

isomer	enthalpy above the lowest of these (kJ/mol)
C1CC[C@H]2CNCO[C@@H]2CC1	1
C1CC[C@H]2CNCO[C@H]2CC1	0